Computed conformers (gas phase, atoms numbered as in the SMILES, hydrogens last, ±0.4 kJ/mol)

N#C[C@H]1C[C@H]2C[C@](CCO)(NC(=O)C3CCCC3)CC[C@H]2N1:

conformer	shape	ΔE (kJ/mol)
1	C6-C7-C8-C9 -79°; C7-C8-C9-O10 64°; C8-C9-O10-H33 -82°; C6-C7-N11-C12 43°; C7-N11-C12-O13 1°; C4 on C5 equatorial; C8 on C7 equatorial; N11 on C7 axial; N22 on C21 axial; hydrogen bond O10-H···O13 1.88 Å	0.00
2	C6-C7-C8-C9 -84°; C7-C8-C9-O10 55°; C8-C9-O10-H33 170°; C6-C7-N11-C12 179°; C7-N11-C12-O13 7°; C4 on C5 equatorial; C8 on C7 equatorial; N11 on C7 axial; N22 on C21 axial	3.88
3	C6-C7-C8-C9 -65°; C7-C8-C9-O10 -176°; C8-C9-O10-H33 -68°; C6-C7-N11-C12 38°; C7-N11-C12-O13 -2°; C4 on C5 equatorial; C8 on C7 equatorial; N11 on C7 axial; N22 on C21 axial	7.43
4	C6-C7-C8-C9 67°; C7-C8-C9-O10 -176°; C8-C9-O10-H33 -62°; C6-C7-N11-C12 -174°; C7-N11-C12-O13 5°; C4 on C5 equatorial; C8 on C7 equatorial; N11 on C7 axial; N22 on C21 axial	10.60
5	C6-C7-C8-C9 66°; C7-C8-C9-O10 -176°; C8-C9-O10-H33 -62°; C6-C7-N11-C12 -175°; C7-N11-C12-O13 7°; C4 on C5 equatorial; C8 on C7 equatorial; N11 on C7 axial; N22 on C21 axial	10.74

N#C[C@H]1C[C@H]2C[C@](CCO)(NC(=O)C3CCCC3)CC[C@@H]2N1:

conformer	shape	ΔE (kJ/mol)
1	C6-C7-C8-C9 170°; C7-C8-C9-O10 71°; C8-C9-O10-H33 -79°; C6-C7-N11-C12 -161°; C7-N11-C12-O13 1°; C4 on C5 equatorial; C8 on C7 equatorial; N11 on C7 axial; N22 on C21 equatorial; hydrogen bond O10-H···O13 1.83 Å	0.00
2	C6-C7-C8-C9 -78°; C7-C8-C9-O10 62°; C8-C9-O10-H33 174°; C6-C7-N11-C12 179°; C7-N11-C12-O13 2°; C4 on C5 equatorial; C8 on C7 equatorial; N11 on C7 axial; N22 on C21 equatorial	4.55
3	C6-C7-C8-C9 169°; C7-C8-C9-O10 69°; C8-C9-O10-H33 -77°; C6-C7-N11-C12 -157°; C7-N11-C12-O13 -3°; C4 on C5 equatorial; C8 on C7 equatorial; N11 on C7 axial; N22 on C21 equatorial; hydrogen bond O10-H···O13 1.85 Å	5.95
4	C6-C7-C8-C9 40°; C7-C8-C9-O10 60°; C8-C9-O10-H33 177°; C6-C7-N11-C12 59°; C7-N11-C12-O13 -1°; C4 on C5 equatorial; C8 on C7 equatorial; N11 on C7 axial; N22 on C21 equatorial	7.38
5	C6-C7-C8-C9 51°; C7-C8-C9-O10 -76°; C8-C9-O10-H33 -51°; C6-C7-N11-C12 57°; C7-N11-C12-O13 3°; C4 on C5 equatorial; C8 on C7 equatorial; N11 on C7 axial; N22 on C21 equatorial	10.74